Conformers, calculated (gas phase, atoms numbered as in the SMILES, hydrogens last, from a machine-learned potential, ±0.004 eV):

**CC(C)CNC(=O)NC[N+](=O)[O-]**

| conformer | shape | energy above the lowest (eV) |
| --- | --- | --- |
| 1 | C1-C2-C4-N5 -61°; C2-C4-N5-C6 99°; C4-N5-C6-O7 7°; N5-C6-N8-C9 165°; C6-N8-C9-N10 -74° | 0.000 |
| 2 | C1-C2-C4-N5 -61°; C2-C4-N5-C6 -78°; C4-N5-C6-O7 -9°; N5-C6-N8-C9 -164°; C6-N8-C9-N10 74° | 0.005 |
| 3 | C1-C2-C4-N5 -61°; C2-C4-N5-C6 99°; C4-N5-C6-O7 4°; N5-C6-N8-C9 -168°; C6-N8-C9-N10 75° | 0.015 |
| 4 | C1-C2-C4-N5 -62°; C2-C4-N5-C6 98°; C4-N5-C6-O7 2°; N5-C6-N8-C9 -168°; C6-N8-C9-N10 75° | 0.025 |
| 5 | C1-C2-C4-N5 -177°; C2-C4-N5-C6 74°; C4-N5-C6-O7 -169°; N5-C6-N8-C9 -166°; C6-N8-C9-N10 76° | 0.043 |

**CO[C@@](O)(COc1ccccc1)[Si](C)(C)C**

| conformer | shape | energy above the lowest (eV) |
| --- | --- | --- |
| 1 | C1-O2-C3-O4 -66°; O2-C3-O4-H20 -64°; O2-C3-C5-O6 60°; C3-C5-O6-C7 180°; C5-O6-C7-C8 -2° | 0.000 |
| 2 | C1-O2-C3-O4 66°; O2-C3-O4-H20 55°; O2-C3-C5-O6 72°; C3-C5-O6-C7 177°; C5-O6-C7-C8 -180° | 0.054 |
| 3 | C1-O2-C3-O4 -62°; O2-C3-O4-H20 -67°; O2-C3-C5-O6 164°; C3-C5-O6-C7 -179°; C5-O6-C7-C8 3° | 0.077 |
| 4 | C1-O2-C3-O4 -62°; O2-C3-O4-H20 -66°; O2-C3-C5-O6 152°; C3-C5-O6-C7 97°; C5-O6-C7-C8 -13° | 0.099 |
| 5 | C1-O2-C3-O4 41°; O2-C3-O4-H20 76°; O2-C3-C5-O6 -76°; C3-C5-O6-C7 108°; C5-O6-C7-C8 156° | 0.104 |

**N#C[C@@H]1CC[C@@H](CO)C1**

| conformer | shape | energy above the lowest (eV) |
| --- | --- | --- |
| 1 | C5-C6-C7-O8 63°; C6-C7-O8-H18 180° | 0.000 |
| 2 | C5-C6-C7-O8 57°; C6-C7-O8-H18 -178° | 0.008 |
| 3 | C5-C6-C7-O8 59°; C6-C7-O8-H18 -74° | 0.038 |
| 4 | C5-C6-C7-O8 175°; C6-C7-O8-H18 67° | 0.043 |
| 5 | C5-C6-C7-O8 60°; C6-C7-O8-H18 -180° | 0.049 |

**C=C/C=C\C=N/CC#N**

| conformer | shape | energy above the lowest (eV) |
| --- | --- | --- |
| 1 | C1-C2-C3-C4 180°; C3-C4-C5-N6 -176°; C5-N6-C7-C8 -71° | 0.000 |
| 2 | C1-C2-C3-C4 -180°; C3-C4-C5-N6 180°; C5-N6-C7-C8 180° | 0.026 |
| 3 | C1-C2-C3-C4 175°; C3-C4-C5-N6 -60°; C5-N6-C7-C8 120° | 0.083 |
| 4 | C1-C2-C3-C4 -41°; C3-C4-C5-N6 165°; C5-N6-C7-C8 77° | 0.112 |